## Isomers, calculated (gas phase, 298.15 K)

### C13H16OS2 (±3 kJ/mol)

isomer	enthalpy above the lowest of these (kJ/mol)
c1ccc(S[C@H]2CC[C@@H]3COCS[C@@H]32)cc1	0
C=C[C@H](SC)S/C=C/c1ccc(OC)cc1	126
C=C[C@H](S/C=C\SC)c1ccc(OC)cc1	134
C=C[C@H](Cc1ccccc1)S/C=C/[S@](C)=O	150

### C7H10O5 (±0.9 kJ/mol)

isomer	enthalpy above the lowest of these (kJ/mol)
COC(=O)CC(=O)/C=C(\O)CO	0
COC(=O)CC(=O)/C=C(/O)CO	25

### C6H9F3NO2P (±2 kJ/mol)

isomer	enthalpy above the lowest of these (kJ/mol)
CP(C)CC(=O)/N=C/OC(F)(F)F	0
CP(C)C[C@](O)(C#N)OC(F)(F)F	24
CP(C)/C=N/OC(=O)CC(F)(F)F	119
CP(C)CC(=O)O/N=C/C(F)(F)F	133

### C14H14N6O2S2 (±1.4 kJ/mol)

isomer	enthalpy above the lowest of these (kJ/mol)
CC(C)(C)Oc1cnc(/N=N/c2ccnc3sc(/C=N/O)nc23)s1	0
CC(C)(C)Oc1cnc(/N=N/c2ccnc3sc(/C=N\O)nc23)s1	4
CC(C)(C)Oc1cnc(/N=N\c2ccnc3sc(/C=N/O)nc23)s1	29
CC(C)(C)Oc1cnc(/N=N\c2ccnc3sc(/C=N\O)nc23)s1	34